Computed positions (Å), relaxed molecules. Atoms in the order of the SMILES, hydrogens last

Positions:
C1 4.46 0.74 0.93
P2 3.06 -0.45 1.07
C3 3.38 -1.42 -0.46
C4 1.71 0.65 0.46
C5 0.36 -0.06 0.36
C6 -0.76 0.88 -0.10
Si7 -2.45 0.08 -0.25
C8 -2.97 -0.61 1.41
C9 -3.68 1.37 -0.80
C10 -2.38 -1.30 -1.50
H11 4.50 1.20 -0.05
H12 4.35 1.51 1.69
H13 5.40 0.22 1.12
H14 2.56 -2.12 -0.64
H15 4.29 -2.01 -0.33
H16 3.49 -0.78 -1.33
H17 1.99 1.07 -0.51
H18 1.63 1.48 1.17
H19 0.11 -0.48 1.34
H20 0.44 -0.90 -0.33
H21 -0.49 1.31 -1.07
H22 -0.83 1.73 0.59
H23 -3.96 -1.05 1.36
H24 -2.28 -1.38 1.75
H25 -3.00 0.17 2.17
H26 -3.40 1.80 -1.77
H27 -4.68 0.95 -0.91
H28 -3.74 2.19 -0.09
H29 -1.69 -2.09 -1.19
H30 -2.06 -0.94 -2.48
H31 -3.37 -1.76 -1.63

Bonds of each atom but hydrogen, with their lengths:
C1: P2 1.84, H11 1.08, H12 1.09, H13 1.09
P2: C1 1.84, C3 1.84, C4 1.85
C3: P2 1.84, H14 1.09, H15 1.09, H16 1.09
C4: P2 1.85, C5 1.53, H17 1.09, H18 1.10
C5: C4 1.53, C6 1.53, H19 1.10, H20 1.09
C6: C5 1.53, Si7 1.88, H21 1.09, H22 1.10
Si7: C6 1.88, C8 1.87, C9 1.87, C10 1.86
C8: Si7 1.87, H23 1.08, H24 1.09, H25 1.09
C9: Si7 1.87, H26 1.10, H27 1.09, H28 1.09
C10: Si7 1.86, H29 1.09, H30 1.09, H31 1.10

SMILES: CP(C)CCC[Si](C)(C)C


Positions:
C1 -0.72 2.09 3.90
O2 -0.29 0.76 3.67
C3 0.28 0.60 2.48
C4 0.55 1.37 1.41
C5 1.22 0.22 0.66
C6 0.59 -0.23 -0.62
C7 1.38 -0.65 -1.69
C8 0.81 -1.10 -2.88
C9 -0.57 -1.12 -2.98
N10 -1.18 -1.59 -4.22
O11 -2.40 -1.61 -4.28
O12 -0.44 -1.92 -5.13
C13 -1.39 -0.71 -1.94
C14 -0.80 -0.26 -0.76
C15 0.88 -0.66 1.92
H16 -1.17 2.11 4.89
H17 0.13 2.78 3.86
H18 -1.46 2.39 3.15
H19 0.39 2.40 1.15
H20 2.29 0.34 0.52
H21 2.46 -0.62 -1.59
H22 1.41 -1.42 -3.71
H23 -2.46 -0.74 -2.06
H24 -1.42 0.07 0.06
H25 1.75 -1.05 2.46
H26 0.18 -1.47 1.72

Bonds of each atom but hydrogen, with their lengths:
C1: O2 1.42, H16 1.09, H17 1.10, H18 1.10
O2: C1 1.42, C3 1.33
C3: O2 1.33, C4 1.35, C15 1.50
C4: C3 1.35, C5 1.53, H19 1.07
C5: C4 1.53, C6 1.50, C15 1.57, H20 1.09
C6: C5 1.50, C7 1.39, C14 1.40
C7: C6 1.39, C8 1.39, H21 1.09
C8: C7 1.39, C9 1.38, H22 1.07
C9: C8 1.38, N10 1.46, C13 1.39
N10: C9 1.46, O11 1.22, O12 1.22
O11: N10 1.22
O12: N10 1.22
C13: C9 1.39, C14 1.39, H23 1.08
C14: C6 1.40, C13 1.39, H24 1.08
C15: C3 1.50, C5 1.57, H25 1.10, H26 1.09

Double bonds: C3=C4, N10=O11
Aromatic bonds: C6:C7, C6:C14, C7:C8, C8:C9, C9:C13, C13:C14

SMILES: COC1=C[C@H](c2ccc([N+](=O)[O-])cc2)C1


Positions:
N1 0.59 1.01 -3.98
N2 0.24 0.45 -3.05
N3 -0.09 -0.24 -2.09
C4 -0.76 0.52 -1.01
C5 -2.13 1.02 -1.45
C6 -3.03 -0.23 -1.39
C7 -2.30 -1.23 -0.46
C8 -1.10 -0.46 0.11
C9 0.05 -1.35 0.58
C10 1.20 -0.55 1.12
C11 2.33 -0.28 0.34
C12 3.37 0.50 0.82
C13 3.30 1.04 2.11
C14 2.18 0.78 2.90
C15 1.14 -0.01 2.40
H16 -0.09 1.32 -0.67
H17 -2.11 1.49 -2.43
H18 -2.47 1.77 -0.73
H19 -3.15 -0.66 -2.38
H20 -4.03 0.02 -1.03
H21 -2.95 -1.60 0.34
H22 -1.95 -2.09 -1.02
H23 -1.43 0.15 0.95
H24 -0.32 -2.03 1.34
H25 0.39 -1.96 -0.26
H26 2.38 -0.69 -0.66
H27 4.23 0.69 0.20
H28 4.10 1.64 2.49
H29 2.12 1.18 3.90
H30 0.28 -0.21 3.03

Bonds of each atom but hydrogen, with their lengths:
N1: N2 1.14
N2: N1 1.14, N3 1.23
N3: N2 1.23, C4 1.48
C4: N3 1.48, C5 1.52, C8 1.53, H16 1.10
C5: C4 1.52, C6 1.54, H17 1.09, H18 1.09
C6: C5 1.54, C7 1.55, H19 1.09, H20 1.09
C7: C6 1.55, C8 1.54, H21 1.10, H22 1.08
C8: C4 1.53, C7 1.54, C9 1.53, H23 1.09
C9: C8 1.53, C10 1.50, H24 1.08, H25 1.09
C10: C9 1.50, C11 1.40, C15 1.39
C11: C10 1.40, C12 1.39, H26 1.08
C12: C11 1.39, C13 1.40, H27 1.08
C13: C12 1.40, C14 1.40, H28 1.07
C14: C13 1.40, C15 1.40, H29 1.08
C15: C10 1.39, C14 1.40, H30 1.08

Double bonds: N1=N2, N2=N3
Aromatic bonds: C10:C11, C10:C15, C11:C12, C12:C13, C13:C14, C14:C15

SMILES: [N-]=[N+]=N[C@H]1CCC[C@H]1Cc1ccccc1


Positions:
C1 2.89 -1.68 0.36
C2 2.63 -0.40 1.13
C3 1.16 -0.06 1.18
N4 0.73 1.30 1.50
C5 0.56 0.80 0.13
C6 -0.83 0.61 -0.36
C7 -1.90 0.58 0.53
C8 -3.19 0.36 0.07
C9 -3.41 0.17 -1.28
Cl10 -5.02 -0.10 -1.86
C11 -2.36 0.20 -2.19
C12 -1.07 0.42 -1.71
H13 2.38 -2.53 0.83
H14 2.52 -1.61 -0.67
H15 3.95 -1.91 0.32
H16 3.16 0.43 0.66
H17 3.01 -0.49 2.15
H18 0.52 -0.82 1.60
H19 1.54 1.91 1.54
H20 1.26 1.18 -0.62
H21 -1.71 0.76 1.58
H22 -4.03 0.35 0.76
H23 -2.55 0.06 -3.24
H24 -0.24 0.44 -2.42

Bonds of each atom but hydrogen, with their lengths:
C1: C2 1.52, H13 1.10, H14 1.10, H15 1.09
C2: C1 1.52, C3 1.51, H16 1.09, H17 1.09
C3: C2 1.51, N4 1.46, C5 1.48, H18 1.08
N4: C3 1.46, C5 1.47, H19 1.01
C5: C3 1.48, N4 1.47, C6 1.49, H20 1.09
C6: C5 1.49, C7 1.39, C12 1.38
C7: C6 1.39, C8 1.39, H21 1.08
C8: C7 1.39, C9 1.38, H22 1.09
C9: C8 1.38, Cl10 1.73, C11 1.39
Cl10: C9 1.73
C11: C9 1.39, C12 1.39, H23 1.08
C12: C6 1.38, C11 1.39, H24 1.09

Aromatic bonds: C6:C7, C6:C12, C7:C8, C8:C9, C9:C11, C11:C12

SMILES: CC[C@H]1N[C@@H]1c1ccc(Cl)cc1


Positions:
C1 -0.66 -2.48 -2.47
O2 -1.16 -1.21 -2.03
C3 -0.25 -0.25 -2.01
O4 0.91 -0.38 -2.33
C5 -0.80 1.08 -1.56
S6 -2.24 1.61 -2.05
C7 0.15 1.84 -0.67
C8 0.31 1.12 0.65
C9 -0.68 1.24 1.63
C10 -0.56 0.56 2.83
C11 0.53 -0.27 3.06
C12 1.51 -0.40 2.09
C13 1.40 0.29 0.88
H14 -0.28 -2.41 -3.49
H15 -1.50 -3.16 -2.43
H16 0.14 -2.82 -1.82
H17 1.11 1.91 -1.17
H18 -0.25 2.84 -0.52
H19 -1.53 1.88 1.44
H20 -1.33 0.67 3.59
H21 0.63 -0.80 4.00
H22 2.37 -1.04 2.26
H23 2.16 0.18 0.12

Bonds of each atom but hydrogen, with their lengths:
C1: O2 1.43, H14 1.09, H15 1.08, H16 1.09
O2: C1 1.43, C3 1.32
C3: O2 1.32, O4 1.21, C5 1.51
O4: C3 1.21
C5: C3 1.51, S6 1.61, C7 1.51
S6: C5 1.61
C7: C5 1.51, C8 1.51, H17 1.08, H18 1.09
C8: C7 1.51, C9 1.40, C13 1.39
C9: C8 1.40, C10 1.38, H19 1.08
C10: C9 1.38, C11 1.39, H20 1.09
C11: C10 1.39, C12 1.38, H21 1.08
C12: C11 1.38, C13 1.40, H22 1.09
C13: C8 1.39, C12 1.40, H23 1.08

Double bonds: C3=O4, C5=S6
Aromatic bonds: C8:C9, C8:C13, C9:C10, C10:C11, C11:C12, C12:C13

SMILES: COC(=O)C(=S)Cc1ccccc1


Positions:
C1 2.62 0.83 -1.55
C2 1.30 0.24 -1.07
C3 0.53 -0.39 -2.22
C4 1.55 -0.77 0.03
C5 1.77 -0.32 1.44
C6 0.50 -1.05 1.09
C7 -0.84 -0.39 1.05
C8 -1.06 0.92 1.45
C9 -2.33 1.49 1.38
C10 -3.40 0.75 0.91
C11 -3.20 -0.57 0.52
C12 -1.93 -1.13 0.59
H13 3.17 1.30 -0.73
H14 2.46 1.58 -2.32
H15 3.26 0.05 -1.97
H16 0.70 1.05 -0.65
H17 -0.42 -0.79 -1.88
H18 1.11 -1.22 -2.65
H19 0.34 0.33 -3.01
H20 2.12 -1.64 -0.29
H21 2.49 -0.83 2.05
H22 1.70 0.75 1.62
H23 0.46 -2.08 1.41
H24 -0.24 1.51 1.84
H25 -2.47 2.52 1.69
H26 -4.39 1.19 0.85
H27 -4.03 -1.17 0.16
H28 -1.78 -2.16 0.28

Bonds of each atom but hydrogen, with their lengths:
C1: C2 1.52, H13 1.09, H14 1.09, H15 1.09
C2: C1 1.52, C3 1.52, C4 1.51, H16 1.09
C3: C2 1.52, H17 1.09, H18 1.10, H19 1.09
C4: C2 1.51, C5 1.50, C6 1.52, H20 1.09
C5: C4 1.50, C6 1.51, H21 1.07, H22 1.09
C6: C4 1.52, C5 1.51, C7 1.49, H23 1.08
C7: C6 1.49, C8 1.39, C12 1.40
C8: C7 1.39, C9 1.39, H24 1.08
C9: C8 1.39, C10 1.38, H25 1.08
C10: C9 1.38, C11 1.39, H26 1.09
C11: C10 1.39, C12 1.39, H27 1.09
C12: C7 1.40, C11 1.39, H28 1.09

Aromatic bonds: C7:C8, C7:C12, C8:C9, C9:C10, C10:C11, C11:C12

SMILES: CC(C)[C@H]1C[C@H]1c1ccccc1


Positions:
N1 -1.50 0.03 1.18
C2 -0.16 -0.39 0.78
C3 -0.04 -0.25 -0.70
O4 0.14 1.12 -1.19
C5 1.18 0.22 -1.34
F6 2.27 0.47 -0.58
H7 -1.61 1.02 1.00
H8 -1.62 -0.10 2.18
H9 -0.03 -1.44 1.04
H10 0.65 0.18 1.26
H11 -0.75 -0.82 -1.29
H12 1.47 -0.03 -2.35

Bonds of each atom but hydrogen, with their lengths:
N1: C2 1.46, H7 1.01, H8 1.02
C2: N1 1.46, C3 1.49, H9 1.09, H10 1.10
C3: C2 1.49, O4 1.47, C5 1.46, H11 1.08
O4: C3 1.47, C5 1.38
C5: C3 1.46, O4 1.38, F6 1.35, H12 1.08
F6: C5 1.35

SMILES: NC[C@H]1O[C@H]1F


Positions:
C1 0.59 -0.67 -1.92
C2 -0.29 -0.06 -0.85
C3 -0.77 1.33 -1.24
C4 0.45 0.01 0.46
C5 -0.35 0.29 1.75
C6 0.32 -0.98 2.27
O7 0.84 -1.29 0.96
H8 1.45 -0.03 -2.11
H9 0.04 -0.79 -2.86
H10 0.96 -1.65 -1.61
H11 -1.16 -0.71 -0.69
H12 -1.33 1.30 -2.17
H13 -1.42 1.77 -0.48
H14 0.08 2.00 -1.38
H15 1.33 0.65 0.36
H16 -1.42 0.19 1.60
H17 -0.13 1.22 2.27
H18 1.13 -0.80 2.98
H19 -0.33 -1.77 2.64

Bonds of each atom but hydrogen, with their lengths:
C1: C2 1.51, H8 1.09, H9 1.10, H10 1.09
C2: C1 1.51, C3 1.52, C4 1.51, H11 1.10
C3: C2 1.52, H12 1.09, H13 1.09, H14 1.09
C4: C2 1.51, C5 1.54, O7 1.45, H15 1.09
C5: C4 1.54, C6 1.53, H16 1.09, H17 1.09
C6: C5 1.53, O7 1.44, H18 1.09, H19 1.09
O7: C4 1.45, C6 1.44

SMILES: CC(C)[C@H]1CCO1